Tautomers (computed, gas phase, 298.15 K, ±0.5 kcal/mol):

tautomer A: tautomer B | ΔH (A to B) (kcal/mol) | ΔG (A to B) (kcal/mol) | B at equilibrium (%)
CCOC(=O)OCC(C)=O: C=C(O)COC(=O)OCC | 9.4 | 10.3 | <1
CCOC(=O)OCC(C)=O: CCOC(=O)OC=C(C)O | 8.5 | 8.7 | <1
COC(=O)COC(=O)OCC(C)(C)C: COC(O)=COC(=O)OCC(C)(C)C | 28.3 | 27.5 | <1
COC(=O)COC(=O)OCS(C)=O: COC(O)=COC(=O)OCS(C)=O | 27.4 | 27.1 | <1
COC(=O)OCC(C)=O: C=C(O)COC(=O)OC | 12.0 | 13.2 | <1
COC(=O)OCC(C)=O: COC(=O)OC=C(C)O | 8.4 | 8.6 | <1
COC(=O)OCCC(C)=O: C=C(O)CCOC(=O)OC | 10.9 | 12.7 | <1
COC(=O)OCCC(C)=O: COC(=O)OCC=C(C)O | 9.7 | 10.5 | <1
COC(=O)OCNC(C)=O: COC(=O)OCN=C(C)O | 14.1 | 14.8 | <1
COC(=O)OCNC(C)=O: C=C(O)NCOC(=O)OC | 25.5 | 26.5 | <1
COc1ccc(COC(=O)OC[N+](=O)[O-])cc1: COc1ccc(COC(=O)OC=[N+]([O-])O)cc1 | 17.3 | 16.7 | <1
NC(=O)COC(=O)OCc1ccc(F)cc1: N=C(O)COC(=O)OCc1ccc(F)cc1 | 12.1 | 12.6 | <1
NC(=O)COC(=O)OCc1ccc(F)cc1: NC(O)=COC(=O)OCc1ccc(F)cc1 | 25.7 | 25.5 | <1
O=C(O)CCOC(=O)OCOc1ccccc1: O=C(OCC=C(O)O)OCOc1ccccc1 | 20.1 | 20.9 | <1
O=C(O)COC(=O)OCC1CC1: O=C(OC=C(O)O)OCC1CC1 | 26.0 | 24.7 | <1
O=C(O)COC(=O)OCCl: O=C(OC=C(O)O)OCCl | 24.5 | 24.9 | <1
O=C(O)COC(=O)OCc1ccc([N+](=O)[O-])cc1: O=C(OC=C(O)O)OCc1ccc([N+](=O)[O-])cc1 | 26.0 | 25.0 | <1